# Calculated conformers (isolated molecules, atoms numbered as in the SMILES, hydrogens last, from a machine-learned potential, ±0.4 kJ/mol)

## C#C[C@@H]1CC[C@@H](Cc2ccccc2)C1

conformer	shape	relative energy (kJ/mol)
1	C5-C6-C7-C8 -64°; C6-C7-C8-C9 97°	0.0
2	C5-C6-C7-C8 -64°; C6-C7-C8-C9 -80°	0.3
3	C5-C6-C7-C8 -64°; C6-C7-C8-C9 100°	0.4
4	C5-C6-C7-C8 -179°; C6-C7-C8-C9 78°	0.7
5	C5-C6-C7-C8 -176°; C6-C7-C8-C9 71°	0.7

## C#C[C@@H]1CC[C@H](Cc2ccccc2)C1

conformer	shape	relative energy (kJ/mol)
1	C5-C6-C7-C8 179°; C6-C7-C8-C9 100°	0.0
2	C5-C6-C7-C8 64°; C6-C7-C8-C9 80°	1.0
3	C5-C6-C7-C8 65°; C6-C7-C8-C9 80°	1.4
4	C5-C6-C7-C8 64°; C6-C7-C8-C9 -98°	1.6

## C#C[C@@H]1CC[C@@H](Cl)C1

conformer	shape	relative energy (kJ/mol)
1	differs in other angles	0.0
2	differs in other angles	4.7